**Tautomers, calculated (gas phase, 298.15 K, machine-learned potential, ±0.014 eV)**

| tautomer A | tautomer B | ΔH (A to B) (eV) | ΔG (A to B) (eV) |
| --- | --- | --- | --- |
| CCNC(=N)O | CCNC(N)=O | -0.640 | -0.636 |
| CCN=C(N)O | CCNC(N)=O | -0.646 | -0.645 |
| COC(O)=CN(C)N=O | COC(=O)CN(C)N=O | -0.981 | -0.980 |
| CC(=S)OC=CO | CC(=S)OCC=O | -0.425 | -0.417 |
| C=C(S)OC=CO | CC(=S)OCC=O | -0.878 | -0.882 |
| C=C(S)OCC=O | CC(=S)OCC=O | -0.649 | -0.648 |
| CS(=O)C1=CC1=CO | CS(=O)C1=CC1C=O | -0.814 | -0.825 |
| CC(O)=CC1CC1 | CC(=O)CC1CC1 ((2-oxopropyl)cyclopropane) | -0.360 | -0.403 |
| C=C(O)CC1CC1 | CC(=O)CC1CC1 ((2-oxopropyl)cyclopropane) | -0.483 | -0.527 |
| C=C(O)NCOCCC | CCCOCNC(C)=O | -1.004 | -1.031 |
| CCCOCN=C(C)O | CCCOCNC(C)=O | -0.470 | -0.464 |
| CC(=O)OC(CF)N=O | CC(=O)OC(CF)=NO | -0.593 | -0.608 |
| C=C(O)OC(CF)N=O | CC(=O)OC(CF)=NO | -1.795 | -1.820 |
| C=C(O)OC(CF)=NO | CC(=O)OC(CF)=NO | -1.098 | -1.127 |
| C=C(C)CC(=N)S | C=C(C)CC(N)=S | -0.376 | -0.364 |
| C=C(C)C=C(N)S | C=C(C)CC(N)=S | -0.581 | -0.567 |